# Computed enthalpies of homolysis of C#Cc1ncc(C2CC2)cn1 (gas phase, 298.15 K, machine-learned potential, ±0.5 kcal/mol)

bond,radicals formed,enthalpy of homolysis (kcal/mol)
C-H,[C]#Cc1ncc(C2CC2)cn1 + [H],133.8
C-C,[C]#C + [c]1ncc(C2CC2)cn1,133.6
C-C,C#Cc1nc[c]cn1 + [CH]1CC1,115.1
C-H,C#Cc1ncc(C2[CH]C2)cn1 + [H],108.6
C-H,C#Cc1n[c]c(C2CC2)cn1 + [H],105.3
C-H,C#Cc1ncc([C]2CC2)cn1 + [H],97.1